**Vibrations (computed, gas phase, harmonic)**

**CN(/C=C/c1ccc(C#N)cc1)CS(C)(=O)=O, C12H14N2O2S**

Harmonic vibrations (cm^-1): 24, 30, 38, 64, 79, 136, 146, 160, 198, 211, 221, 240, 250, 278, 298, 324, 344, 399, 409, 433, 459, 475, 506, 512, 552, 558, 577, 658, 680, 734, 754, 779, 812, 845, 858, 864, 904, 930, 962, 970, 974, 986, 991, 1036, 1114, 1132, 1151, 1165, 1196, 1202, 1227, 1238, 1265, 1312, 1317, 1335, 1343, 1354, 1377, 1399, 1416, 1444, 1446, 1461, 1463, 1474, 1491, 1522, 1549, 1600, 1654, 1693, 2276, 3029, 3056, 3057, 3099, 3125, 3150, 3160, 3164, 3172, 3182, 3187, 3188, 3208, 3209
Zero-point energy: 153.3 kcal/mol
Entropy at 298.15 K (vibrations below 60 cm^-1 counted as 60): 551.9 J/(mol K)
Rotational constants (GHz): 1.134, 0.151, 0.144

**CN(/C=C\c1ccc(C#N)cc1)CS(C)(=O)=O, C12H14N2O2S**

Harmonic vibrations (cm^-1): 31, 39, 55, 65, 87, 122, 150, 167, 201, 212, 235, 249, 261, 275, 283, 328, 368, 397, 417, 435, 458, 470, 513, 534, 553, 574, 653, 674, 683, 727, 759, 770, 780, 816, 852, 870, 907, 930, 949, 972, 981, 989, 1010, 1036, 1095, 1132, 1155, 1158, 1180, 1198, 1221, 1232, 1251, 1298, 1316, 1321, 1342, 1354, 1375, 1428, 1436, 1442, 1458, 1461, 1465, 1478, 1488, 1531, 1548, 1597, 1655, 1686, 2278, 3038, 3042, 3056, 3106, 3113, 3127, 3144, 3164, 3171, 3175, 3184, 3186, 3208, 3209
Zero-point energy: 153.4 kcal/mol
Entropy at 298.15 K (vibrations below 60 cm^-1 counted as 60): 547.8 J/(mol K)
Rotational constants (GHz): 0.896, 0.211, 0.190